# Bond lengths and angles of C=C[C@@H](O/C=C\CC)B(O)O, calculated (gas phase, atoms numbered as in the SMILES, hydrogens last)

bond,length (Å)
C1=C2,1.331
C2-C3,1.500
C3-O4,1.430
O4-C5,1.367
C5=C6,1.332
C6-C7,1.497
C7-C8,1.528
C3-B9,1.591
B9-O10,1.357
B9-O11,1.355

angle,value (degrees)
C1-C2-C3,124.7
C2-C3-O4,112.7
C2-C3-B9,111.4
O4-C3-B9,106.6
C3-O4-C5,115.4
O4-C5-C6,122.0
C5-C6-C7,124.8
C6-C7-C8,112.2
C3-B9-O10,118.4
C3-B9-O11,120.6
O10-B9-O11,121.0